Reaction energies, computed (isolated molecules, 298.15 K, ±0.8 kcal/mol)

| reaction | heat of reaction (kcal/mol) | Gibbs energy of reaction (kcal/mol) |
| --- | --- | --- |
| O=[N+]([O-])[SiH2]OCBr + Cl (hydrogen chloride) = O=[N+]([O-])[SiH2]OCCl + Br (hydrogen bromide) | 1.3 | 1.2 |
| O=[N+]([O-])[SiH2]OCBr + ClCl (chlorine) = O=[N+]([O-])[SiH2]OC(Cl)Br + Cl (hydrogen chloride) | -25.6 | -25.0 |
| O=[N+]([O-])[SiH2]OCBr + N (ammonia) = NCO[SiH2][N+](=O)[O-] + Br (hydrogen bromide) | -3.5 | -3.0 |
| O=[N+]([O-])[SiH2]OCOc1ccccc1 + O[N+](=O)[O-] (nitric acid) = O=[N+]([O-])[SiH2]OCOc1cccc([N+](=O)[O-])c1 + O (water) | -29.7 | -28.0 |
| O=[N+]([O-])[SiH2]OCOc1ccccc1 + O[N+](=O)[O-] (nitric acid) = O=[N+]([O-])[SiH2]OCOc1ccccc1[N+](=O)[O-] + O (water) | -23.8 | -21.9 |
| O=[N+]([O-])[SiH2]OCOc1ccccc1 + ClCl (chlorine) = O=[N+]([O-])[SiH2]OCOc1ccc(Cl)cc1 + Cl (hydrogen chloride) | -28.6 | -27.9 |
| O=[N+]([O-])[SiH2]OCOc1ccccc1 + ClCl (chlorine) = O=[N+]([O-])[SiH2]OC(Cl)Oc1ccccc1 + Cl (hydrogen chloride) | -30.6 | -29.9 |
| O=[N+]([O-])[SiH2]OCc1ccc(F)cc1 + ClCl (chlorine) = O=[N+]([O-])[SiH2]OCc1ccc(F)cc1Cl + Cl (hydrogen chloride) | -28.6 | -27.7 |
| O=[N+]([O-])[SiH2]OCc1ccc(F)cc1 + O[N+](=O)[O-] (nitric acid) = O=[N+]([O-])[SiH2]OCc1ccc(F)c([N+](=O)[O-])c1 + O (water) | -21.5 | -20.3 |
| O=[N+]([O-])[SiH2]OCc1ccc(F)cc1 + ClCl (chlorine) = O=[N+]([O-])[SiH2]OCc1ccc(F)c(Cl)c1 + Cl (hydrogen chloride) | -26.3 | -25.6 |
| O=[N+]([O-])[SiH2]OCc1ccc(F)cc1 + O[N+](=O)[O-] (nitric acid) = O=[N+]([O-])[SiH2]OCc1ccc(F)cc1[N+](=O)[O-] + O (water) | -26.4 | -23.8 |